Isomers of C9H16F2Si (calculated, gas phase, 298.15 K, machine-learned potential, ±0.9 kJ/mol)

| isomer | relative enthalpy (kJ/mol) |
| --- | --- |
| C[Si](C)(C)/C(=C/C(F)F)C1CC1 | 0.0 |
| C[Si](C)(C)/C(=C\C(F)F)C1CC1 | 3.7 |